Computed heats of reaction (gas phase, 298.15 K, machine-learned potential, ±4 kJ/mol):

| reaction | reaction enthalpy (kJ/mol) | Gibbs energy of reaction (kJ/mol) |
| --- | --- | --- |
| CS(=O)(=O)CC(=O)c1cccc(C(N)=O)c1 + chlorine, ClCl ⇌ NC(=O)c1cccc(C(=O)CS(=O)(=O)CCl)c1 + hydrogen chloride, Cl | -92.5 | -89.1 |
| CS(=O)(=O)CC(=O)c1cccc(C(N)=O)c1 + hydroxylamine, NO ⇌ CS(=O)(=O)CC(=NO)c1cccc(C(N)=O)c1 + water, O | -40.4 | -32.3 |
| CS(=O)(=O)CC(=O)c1cccc(C(N)=O)c1 + chlorine, ClCl ⇌ CS(=O)(=O)CC(=O)c1ccc(Cl)c(C(N)=O)c1 + hydrogen chloride, Cl | -104.7 | -103.0 |
| CS(=O)(=O)CC(=O)c1cccc(C(N)=O)c1 + water, O ⇌ CS(=O)(=O)CC(=O)c1cccc(C(=O)O)c1 + ammonia, N | 7.7 | 7.2 |